Bond lengths and angles of NC(=O)[C@]1(F)CCC[C@H]2O[C@@H](NC(=O)Nc3ccco3)CC[C@]21N (calculated, isolated molecules, atoms numbered as in the SMILES, hydrogens last)

bond,length (Å)
N1-C2,1.345
C2=O3,1.221
C2-C4,1.529
C4-F5,1.409
C4-C6,1.523
C6-C7,1.537
C7-C8,1.524
C8-C9,1.522
C9-O10,1.419
O10-C11,1.432
C11-N12,1.432
N12-C13,1.380
C13=O14,1.215
C13-N15,1.373
N15-C16,1.383
C16:C17,1.356
C17:C18,1.437
C18:C19,1.351
C19:O20,1.372
C11-C21,1.530
C21-C22,1.520
C22-C23,1.533
C23-N24,1.461
C23-C4,1.545
C23-C9,1.554
O20:C16,1.355
N1-H25,1.003
N1-H26,1.002
C6-H27,1.089
C6-H28,1.090
C7-H29,1.089
C7-H30,1.092
C8-H31,1.089
C8-H32,1.089
C9-H33,1.098
C11-H34,1.097
N12-H35,1.004
N15-H36,1.010
C17-H37,1.072
C18-H38,1.075
C19-H39,1.073
C21-H40,1.089
C21-H41,1.090
C22-H42,1.091
C22-H43,1.090
N24-H44,1.015
N24-H45,1.012

angle,value (degrees)
N1-C2-O3,123.6
N1-C2-C4,115.5
O3-C2-C4,120.9
C2-C4-F5,107.3
C2-C4-C6,110.6
C2-C4-C23,111.2
F5-C4-C6,107.7
F5-C4-C23,107.1
C6-C4-C23,112.7
C4-C6-C7,112.8
C6-C7-C8,111.9
C7-C8-C9,111.1
C8-C9-O10,107.2
C8-C9-C23,114.5